Proton affinity by substituent (computed, isolated molecules, 298.15 K, machine-learned potential, ±1.9 kJ/mol)

substituent: molecule, product, proton affinity (kJ/mol)
- nitro: COCNC[N+](=O)[O-], COC[NH2+]C[N+](=O)[O-], 843.5
- mercapto: COCNCS, COC[NH2+]CS, 895.2
- methoxycarbonyl: COCNCC(=O)OC, COC[NH2+]CC(=O)OC, 924.3
- amino: COCNCN, COC[NH2+]CN, 934.7
- isopropyl: COCNCC(C)C, COC[NH2+]CC(C)C, 940.1